Conformers (computed, isolated molecules, atoms numbered as in the SMILES, hydrogens last, machine-learned potential, ±0.1 kcal/mol)

COCC(=S)c1ccncc1:

conformer,shape,ΔE (kcal/mol)
1,C1-O2-C3-C4 67°; O2-C3-C4-S5 -136°; C3-C4-C6-C7 19°,0.00
2,C1-O2-C3-C4 179°; O2-C3-C4-S5 133°; C3-C4-C6-C7 161°,1.07

COCC(C)=S:

conformer,shape,ΔE (kcal/mol)
1,C1-O2-C3-C4 -73°; O2-C3-C4-C5 -42°,0.00
2,C1-O2-C3-C4 178°; O2-C3-C4-C5 -28°,0.10
3,C1-O2-C3-C4 -80°; O2-C3-C4-C5 177°,1.23

COCCC(=S)C(C)(C)C:

conformer,shape,ΔE (kcal/mol)
1,C1-O2-C3-C4 174°; O2-C3-C4-C5 -67°; C3-C4-C5-S6 -56°; C4-C5-C7-C8 179°,0.00
2,C1-O2-C3-C4 179°; O2-C3-C4-C5 177°; C3-C4-C5-S6 69°; C4-C5-C7-C8 175°,0.56
3,C1-O2-C3-C4 175°; O2-C3-C4-C5 -63°; C3-C4-C5-S6 -77°; C4-C5-C7-C8 -116°,1.16
4,C1-O2-C3-C4 79°; O2-C3-C4-C5 180°; C3-C4-C5-S6 69°; C4-C5-C7-C8 55°,1.29
5,C1-O2-C3-C4 -81°; O2-C3-C4-C5 178°; C3-C4-C5-S6 69°; C4-C5-C7-C8 53°,1.70

COCCC(=S)C(C)=O:

conformer,shape,ΔE (kcal/mol)
1,C1-O2-C3-C4 -80°; O2-C3-C4-C5 -55°; C3-C4-C5-S6 -101°; C4-C5-C7-C8 -138°,0.00
2,C1-O2-C3-C4 179°; O2-C3-C4-C5 -55°; C3-C4-C5-S6 -90°; C4-C5-C7-C8 -139°,0.13
3,C1-O2-C3-C4 -179°; O2-C3-C4-C5 46°; C3-C4-C5-S6 -140°; C4-C5-C7-C8 -142°,0.39
4,C1-O2-C3-C4 179°; O2-C3-C4-C5 180°; C3-C4-C5-S6 91°; C4-C5-C7-C8 -174°,1.38

COCCC(=S)C(F)(F)F:

conformer,shape,ΔE (kcal/mol)
1,C1-O2-C3-C4 -176°; O2-C3-C4-C5 59°; C3-C4-C5-S6 -120°; C4-C5-C7-F8 -81°,0.00
2,C1-O2-C3-C4 -180°; O2-C3-C4-C5 178°; C3-C4-C5-S6 -104°; C4-C5-C7-F8 -81°,0.60
3,C1-O2-C3-C4 175°; O2-C3-C4-C5 -60°; C3-C4-C5-S6 -81°; C4-C5-C7-F8 -114°,0.81
4,C1-O2-C3-C4 71°; O2-C3-C4-C5 55°; C3-C4-C5-S6 -109°; C4-C5-C7-F8 -83°,0.89
5,C1-O2-C3-C4 78°; O2-C3-C4-C5 175°; C3-C4-C5-S6 -108°; C4-C5-C7-F8 156°,1.50

COCCC(=S)[C@H]1CO1:

conformer,shape,ΔE (kcal/mol)
1,C1-O2-C3-C4 177°; O2-C3-C4-C5 -66°; C3-C4-C5-S6 -62°; C4-C5-C7-C8 -44°,0.00
2,C1-O2-C3-C4 -178°; O2-C3-C4-C5 178°; C3-C4-C5-S6 89°; C4-C5-C7-C8 -50°,1.38
3,C1-O2-C3-C4 -74°; O2-C3-C4-C5 -70°; C3-C4-C5-S6 -76°; C4-C5-C7-C8 -63°,2.07
4,C1-O2-C3-C4 180°; O2-C3-C4-C5 -64°; C3-C4-C5-S6 103°; C4-C5-C7-C8 -58°,2.15
5,C1-O2-C3-C4 -178°; O2-C3-C4-C5 60°; C3-C4-C5-S6 82°; C4-C5-C7-C8 -146°,3.72